Conformers, computed (isolated molecules, atoms numbered as in the SMILES, hydrogens last, ±0.4 kJ/mol)

CC[C@H]1CCC[C@H](C#N)[C@H](NO)SC1:

| conformer | shape | ΔE (kJ/mol) |
| --- | --- | --- |
| 1 | C1-C2-C3-C4 -65°; C7-C10-N11-O12 75°; C10-N11-O12-H30 -119° | 0.0 |
| 2 | C1-C2-C3-C4 72°; C7-C10-N11-O12 48°; C10-N11-O12-H30 127° | 3.5 |
| 3 | C1-C2-C3-C4 172°; C7-C10-N11-O12 54°; C10-N11-O12-H30 52° | 5.2 |
| 4 | C1-C2-C3-C4 -59°; C7-C10-N11-O12 48°; C10-N11-O12-H30 126° | 5.3 |
| 5 | C1-C2-C3-C4 63°; C7-C10-N11-O12 165°; C10-N11-O12-H30 -121° | 6.4 |

CC[C@H]1CCC[C@@H](C#N)[C@H](NO)SC1:

| conformer | shape | ΔE (kJ/mol) |
| --- | --- | --- |
| 1 | C1-C2-C3-C4 69°; C7-C10-N11-O12 -58°; C10-N11-O12-H30 -117° | 0.0 |
| 2 | C1-C2-C3-C4 -64°; C7-C10-N11-O12 -59°; C10-N11-O12-H30 -117° | 2.2 |
| 3 | C1-C2-C3-C4 69°; C7-C10-N11-O12 82°; C10-N11-O12-H30 -116° | 2.2 |
| 4 | C1-C2-C3-C4 72°; C7-C10-N11-O12 89°; C10-N11-O12-H30 -107° | 8.2 |
| 5 | C1-C2-C3-C4 163°; C7-C10-N11-O12 -57°; C10-N11-O12-H30 -120° | 9.1 |

O[C@H]1C[C@H](Cl)N[C@H]1OC1CC1:

| conformer | shape | ΔE (kJ/mol) |
| --- | --- | --- |
| 1 | H12-O1-C2-C3 -83°; N6-C7-O8-C9 -68°; C7-O8-C9-C10 -80°; hydrogen bond O1-H···O8 2.04 Å | 0.0 |
| 2 | H12-O1-C2-C3 -87°; N6-C7-O8-C9 -79°; C7-O8-C9-C10 156°; hydrogen bond O1-H···O8 2.02 Å | 3.5 |
| 3 | H12-O1-C2-C3 -76°; N6-C7-O8-C9 -147°; C7-O8-C9-C10 83°; hydrogen bond O1-H···O8 2.15 Å | 6.4 |
| 4 | H12-O1-C2-C3 -127°; N6-C7-O8-C9 42°; C7-O8-C9-C10 -96°; hydrogen bond O1-H···O8 2.06 Å | 14.1 |